# Bond strengths, computed (isolated molecules, 298.15 K, some bonds left out, ±1.9 kJ/mol)

## COCC(N)(O)[SiH3]

bond	radicals formed	bond dissociation enthalpy (kJ/mol)
C-Si	COC[C](N)O + [SiH3]	316
C-C	[CH2]OC + N[C](O)[SiH3]	326
C-N	COC[C](O)[SiH3] + [NH2]	340
C-O	[CH3] + NC(O)([SiH3])C[O]	355
C-O	COC[C](N)[SiH3] + [OH]	360
C-O	C[O] + [CH2]C(N)(O)[SiH3]	360
Si-H	COCC(N)(O)[SiH2] + [H]	386
C-H	CO[CH]C(N)(O)[SiH3] + [H]	399
C-H	[CH2]OCC(N)(O)[SiH3] + [H]	406
N-H	COCC([NH])(O)[SiH3] + [H]	410

## NC1CCC([N+](=O)[O-])C1

bond	radicals formed	bond dissociation enthalpy (kJ/mol)
C-N	NC1C[CH]CC1 + O=[N+][O-]	258
C-N	[NH2] + O=[N+]([O-])C1C[CH]CC1	358
C-H	N[C]1CCC([N+](=O)[O-])C1 + [H]	384
C-H	NC1CC[C]([N+](=O)[O-])C1 + [H]	386
C-H	NC1C[CH]C([N+](=O)[O-])C1 + [H]	410
C-H	NC1[CH]CC([N+](=O)[O-])C1 + [H]	415
C-H	NC1[CH]C([N+](=O)[O-])CC1 + [H]	415
N-H	[NH]C1CCC([N+](=O)[O-])C1 + [H]	424

## CC(=O)NC=CC=C=O

bond	radicals formed	bond dissociation enthalpy (kJ/mol)
C-N	C[C]=O + [NH]C=CC=C=O	308
N-H	CC(=O)[N]C=CC=C=O + [H]	357
C-H	CC(=O)NC=C[C]=C=O + [H]	364
C-C	[CH3] + O=[C]NC=CC=C=O	373
C-H	[CH2]C(=O)NC=CC=C=O + [H]	410
C-H	CC(=O)NC=[C]C=C=O + [H]	440
C-C	[CH]=CNC(C)=O + [CH]=C=O	448
C-N	CC([NH])=O + [CH]=CC=C=O	460
C-H	CC(=O)N[C]=CC=C=O + [H]	463

## OCC1CC(S)CO1

bond	radicals formed	bond dissociation enthalpy (kJ/mol)
C-S	OCC1C[CH]CO1 + [SH]	304
C-C	[CH2]O + SC1C[CH]OC1	353
S-H	OCC1CC([S])CO1 + [H]	366
C-H	OCC1CC(S)[CH]O1 + [H]	387
C-H	OCC1C[C](S)CO1 + [H]	389
C-H	OC[C]1CC(S)CO1 + [H]	391
C-H	O[CH]C1CC(S)CO1 + [H]	398
C-O	[OH] + [CH2]C1CC(S)CO1	405
C-H	OCC1[CH]C(S)CO1 + [H]	406
O-H	[O]CC1CC(S)CO1 + [H]	447

## C=CC1(C=C)CC1Cl

bond	radicals formed	bond dissociation enthalpy (kJ/mol)
C-Cl	C=CC1(C=C)[CH]C1 + [Cl]	380
C-C	[CH]=C + C=C[C]1CC1Cl	398
C-H	C=CC1(C=C)C[C]1Cl + [H]	441
C-H	C=CC1(C=C)[CH]C1Cl + [H]	448
C-H	C=[C]C1(C=C)CC1Cl + [H]	450
C-H	[CH]=CC1(C=C)CC1Cl + [H]	464

## O=C=CCCO

bond	radicals formed	bond dissociation enthalpy (kJ/mol)
C-C	[CH2]C=C=O + [CH2]O	319
C-H	O=C=C[CH]CO + [H]	374
C-C	[CH]=C=O + [CH2]CO	390
C-H	O=C=CC[CH]O + [H]	397
C-O	[CH2]CC=C=O + [OH]	400
C-H	O=C=[C]CCO + [H]	425
O-H	[O]CCC=C=O + [H]	444

## NCCOCC=O

bond	radicals formed	bond dissociation enthalpy (kJ/mol)
C-O	NCC[O] + [CH2]C=O	322
C-C	[CH2]OCCN + [CH]=O	328
C-C	[CH2]N + [CH2]OCC=O	338
C-H	NCCO[CH]C=O + [H]	347
C-N	[NH2] + [CH2]COCC=O	365
C-O	[CH2]CN + [O]CC=O	365
C-H	NCCOC[C]=O + [H]	371
C-H	N[CH]COCC=O + [H]	381
C-H	NC[CH]OCC=O + [H]	403
N-H	[NH]CCOCC=O + [H]	423

## O=CC=CC(O)C1CO1

bond	radicals formed	bond dissociation enthalpy (kJ/mol)
C-C	O=CC=C[CH]O + [CH]1CO1	278
C-H	O=CC=C[C](O)C1CO1 + [H]	312
C-O	O=CC=C[CH]C1CO1 + [OH]	329
C-H	O=[C]C=CC(O)C1CO1 + [H]	382
C-C	[CH]=CC=O + O[CH]C1CO1	402
C-C	[CH]=O + [CH]=CC(O)C1CO1	411
C-H	O=CC=CC(O)[C]1CO1 + [H]	436
C-H	O=CC=CC(O)C1[CH]O1 + [H]	439
O-H	[O]C(C=CC=O)C1CO1 + [H]	460
C-H	O=C[C]=CC(O)C1CO1 + [H]	462
C-H	O=CC=[C]C(O)C1CO1 + [H]	463